**Geometry (calculated, gas phase, Å, at the energy minimum)**

**C[C@@H](CC[C@@H]1OCOC[C@H]1N(C)N)n1nnc(C(=O)O)n1, C11H20N6O4**

Rotational constants (GHz): 0.494, 0.149, 0.134

41
C[C@@H](CC[C@@H]1OCOC[C@H]1N(C)N)n1nnc(C(=O)O)n1 C11H20N6O4
H -3.110 3.240 -2.012
H -3.307 1.214 -3.151
H -0.643 2.096 -0.668
C -0.294 0.121 -1.375
N 1.630 -1.139 1.987
C 1.392 0.917 -2.784
C 1.668 -1.706 0.633
H 3.424 -2.887 1.071
H -0.956 1.560 -3.654
H 1.736 0.610 5.637
C 0.736 -0.968 5.366
O 0.018 -1.842 5.752
C -0.566 2.136 -2.806
C 1.234 -0.850 3.970
N -2.992 0.585 -2.414
N 0.966 -1.693 2.981
O 1.112 0.318 -1.550
H -0.288 -2.524 0.808
H -0.658 -0.532 -2.178
H 2.199 -0.959 0.050
C 0.241 -1.862 0.120
H -4.159 2.394 -0.861
C -0.994 1.474 -1.495
H 1.892 -3.751 1.278
N 2.274 -0.031 2.310
H -0.925 3.161 -2.877
H -3.812 0.110 -2.062
C 2.423 -3.023 0.667
H 0.295 -2.376 -0.841
H 2.508 -3.413 -0.346
H -0.243 0.152 0.760
H -2.653 3.126 -0.298
N 2.027 0.166 3.583
C -0.519 -0.546 -0.036
C -3.121 2.593 -1.123
H 2.470 1.016 -2.856
O 0.850 2.200 -2.885
H -1.589 -0.719 0.062
N -2.437 1.328 -1.329
H 0.996 0.286 -3.593
O 1.176 0.019 6.161

**C=C[C@@H]1CC[C@H]1[C@@H](C)n1cnc(OC(F)(F)F)n1, C11H14F3N3O**

Rotational constants (GHz): 0.777, 0.205, 0.194

32
C=C[C@@H]1CC[C@H]1[C@@H](C)n1cnc(OC(F)(F)F)n1 C11H14F3N3O
C 1.133 3.098 -0.002
N -0.126 1.577 -0.604
C -0.887 0.334 -0.545
C -1.016 -3.018 0.661
C -0.481 -2.260 -0.499
H -1.563 0.638 1.470
H -2.537 -0.507 0.541
C 0.055 2.424 -1.622
H 0.862 -0.834 -2.311
H -1.207 -2.258 -1.317
H 0.477 -0.722 0.722
N 0.857 3.420 -1.275
H -0.407 2.289 -2.585
F 3.089 4.508 2.432
F 2.888 2.402 2.060
H 1.562 -2.992 -0.245
O 1.957 3.914 0.708
H -2.872 -3.577 -0.165
C -2.208 -3.616 0.689
C 1.171 -1.118 -1.303
H 2.160 -0.715 -1.106
N 0.579 2.003 0.474
H -1.314 0.219 -1.545
F 1.206 3.533 2.775
C 0.057 -0.820 -0.281
H -0.370 -3.077 1.532
H -2.548 -4.161 1.558
C -1.993 0.434 0.491
C 0.924 -2.620 -1.046
C 2.270 3.574 1.984
H 0.971 -3.305 -1.889
H -2.689 1.234 0.243